Relaxed molecules, calculated positions (Å). Atoms in the order of the SMILES, hydrogens last

**C=CO[C@H](/C=C/F)CC#N**

{"atoms": ["C", "C", "O", "C", "C", "C", "F", "C", "C", "N", "H", "H", "H", "H", "H", "H", "H", "H"],
 "positions": [[0.198, -2.163, -1.475], [0.91, -1.868, -0.388], [0.907, -0.722, 0.342], [0.031, 0.31, -0.07], [0.519, 1.608, 0.489], [1.628, 1.715, 1.201], [2.021, 2.9, 1.687], [-1.386, -0.014, 0.432], [-2.359, 0.944, -0.086], [-3.094, 1.721, -0.523], [0.35, -3.128, -1.931], [-0.517, -1.499, -1.933], [1.612, -2.569, 0.039], [0.022, 0.369, -1.162], [-0.081, 2.487, 0.291], [2.299, 0.91, 1.453], [-1.669, -1.015, 0.112], [-1.39, 0.016, 1.521]]}

Double bonds: C1=C2, C5=C6
Triple bond: C9#N10

Angles: C1–C2–O3 129°, C2–O3–C4 117°, O3–C4–C5 109°, O3–C4–C8 109°, C5–C4–C8 111°, C4–C5–C6 123°, C5–C6–F7 121°, C4–C8–C9 111°, C8–C9–N10 178°

C4 [C@H]: H14, C5, C8 anticlockwise seen from O3
C5=C6 E: C4 and F7 on opposite sides

**CC(C)(C)/C=N/OC(=O)CCN**

{"atoms": ["C", "C", "C", "C", "C", "N", "O", "C", "O", "C", "C", "N", "H", "H", "H", "H", "H", "H", "H", "H", "H", "H", "H", "H", "H", "H", "H", "H"],
 "positions": [[-1.491, 1.566, -1.223], [-1.98, 1.358, 0.205], [-3.368, 0.712, 0.198], [-2.05, 2.702, 0.939], [-1.063, 0.464, 0.984], [0.005, 0.003, 0.468], [0.677, -0.794, 1.43], [1.824, -1.37, 0.961], [2.453, -2.032, 1.741], [2.205, -1.134, -0.475], [3.471, -1.887, -0.839], [3.232, -3.327, -0.794], [-0.5, 2.018, -1.237], [-1.438, 0.622, -1.761], [-2.181, 2.227, -1.749], [-4.076, 1.364, -0.312], [-3.349, -0.247, -0.32], [-3.731, 0.546, 1.213], [-2.388, 2.571, 1.967], [-1.074, 3.186, 0.955], [-2.754, 3.362, 0.431], [-1.326, 0.215, 2.012], [1.379, -1.446, -1.112], [2.321, -0.06, -0.623], [4.285, -1.56, -0.184], [3.741, -1.62, -1.86], [3.163, -3.616, 0.174], [4.017, -3.823, -1.192]]}

Double bonds: C5=N6, C8=O9

Angles: C1–C2–C3 110°, C1–C2–C4 110°, C1–C2–C5 112°, C3–C2–C4 109°, C3–C2–C5 108°, C4–C2–C5 108°, C2–C5–N6 121°, C5–N6–O7 109°, N6–O7–C8 114°, O7–C8–O9 117°, O7–C8–C10 118°, O9–C8–C10 125°, C8–C10–C11 111°, C10–C11–N12 110°

C5=N6 E: C2 and O7 on opposite sides

**[SiH3]COCc1cccs1**

{"atoms": ["Si", "C", "O", "C", "C", "C", "C", "C", "S", "H", "H", "H", "H", "H", "H", "H", "H", "H", "H"],
 "positions": [[1.019, 1.335, -2.909], [1.004, 0.664, -1.154], [0.305, 1.593, -0.336], [0.249, 1.195, 1.023], [-0.519, -0.07, 1.237], [-0.075, -1.243, 1.781], [-1.077, -2.253, 1.823], [-2.261, -1.823, 1.297], [-2.167, -0.2, 0.758], [-0.36, 1.498, -3.401], [1.719, 2.633, -2.955], [1.735, 0.368, -3.765], [2.029, 0.525, -0.784], [0.521, -0.319, -1.129], [-0.215, 2.029, 1.547], [1.26, 1.054, 1.42], [0.937, -1.374, 2.136], [-0.924, -3.245, 2.216], [-3.181, -2.373, 1.193]]}

Aromatic bonds: C5:C6, C5:S9, C6:C7, C7:C8, C8:S9

Angles: Si1–C2–O3 108°, C2–O3–C4 113°, O3–C4–C5 113°, C4–C5–C6 128°, C4–C5–S9 121°, C6–C5–S9 111°, C5–C6–C7 113°, C6–C7–C8 112°, C7–C8–S9 112°, C5–S9–C8 92°

**OB(O)c1cccc(/C=C/C2CC2)c1**

{"atoms": ["O", "B", "O", "C", "C", "C", "C", "C", "C", "C", "C", "C", "C", "C", "H", "H", "H", "H", "H", "H", "H", "H", "H", "H", "H", "H", "H"],
 "positions": [[-3.909, 2.562, -2.241], [-3.4, 1.589, -1.424], [-4.174, 0.739, -0.681], [-1.853, 1.438, -1.336], [-1.005, 2.272, -2.07], [0.376, 2.13, -1.977], [0.927, 1.155, -1.158], [0.105, 0.294, -0.419], [0.633, -0.766, 0.447], [1.889, -1.23, 0.451], [2.411, -2.274, 1.36], [3.016, -1.866, 2.684], [1.717, -2.623, 2.642], [-1.277, 0.461, -0.517], [-4.865, 2.617, -2.262], [-5.118, 0.861, -0.771], [-1.43, 3.036, -2.706], [1.028, 2.787, -2.537], [2.002, 1.072, -1.079], [-0.088, -1.214, 1.122], [2.609, -0.824, -0.252], [2.922, -3.089, 0.865], [2.968, -0.817, 2.933], [3.901, -2.384, 3.02], [1.725, -3.657, 2.95], [0.82, -2.08, 2.9], [-1.926, -0.191, 0.055]]}

Double bond: C9=C10
Aromatic bonds: C4:C5, C4:C14, C5:C6, C6:C7, C7:C8, C8:C14

Angles: O1–B2–O3 124°, O1–B2–C4 118°, O3–B2–C4 118°, B2–C4–C5 121°, B2–C4–C14 121°, C5–C4–C14 118°, C4–C5–C6 120°, C5–C6–C7 120°, C6–C7–C8 121°, C7–C8–C9 123°, C7–C8–C14 118°, C9–C8–C14 119°, C8–C9–C10 126°, C9–C10–C11 125°, C10–C11–C12 119°, C10–C11–C13 122°, C12–C11–C13 60°, C11–C12–C13 60°, C11–C13–C12 60°, C4–C14–C8 122°

C9=C10 E: C8 and C11 on opposite sides

**CCSCOc1ccccc1**

{"atoms": ["C", "C", "S", "C", "O", "C", "C", "C", "C", "C", "C", "H", "H", "H", "H", "H", "H", "H", "H", "H", "H", "H", "H"],
 "positions": [[1.589, -2.38, 0.583], [2.344, -1.447, 1.516], [2.146, 0.31, 1.128], [0.519, 0.61, 1.839], [-0.567, 0.024, 1.157], [-0.949, 0.558, -0.043], [-0.395, 1.699, -0.615], [-0.894, 2.16, -1.833], [-1.925, 1.494, -2.48], [-2.464, 0.348, -1.901], [-1.98, -0.122, -0.691], [1.897, -2.219, -0.448], [1.793, -3.419, 0.847], [0.517, -2.209, 0.648], [2.053, -1.596, 2.556], [3.418, -1.623, 1.453], [0.488, 0.179, 2.836], [0.404, 1.692, 1.912], [0.422, 2.224, -0.147], [-0.46, 3.045, -2.274], [-2.302, 1.859, -3.424], [-3.265, -0.184, -2.394], [-2.389, -1.007, -0.225]]}

Aromatic bonds: C6:C7, C6:C11, C7:C8, C8:C9, C9:C10, C10:C11

Angles: C1–C2–S3 114°, C2–S3–C4 100°, S3–C4–O5 116°, C4–O5–C6 119°, O5–C6–C7 125°, O5–C6–C11 115°, C7–C6–C11 120°, C6–C7–C8 119°, C7–C8–C9 121°, C8–C9–C10 119°, C9–C10–C11 120°, C6–C11–C10 120°

**CC[C@H](O)/C=C\CO**

{"atoms": ["C", "C", "C", "O", "C", "C", "C", "O", "H", "H", "H", "H", "H", "H", "H", "H", "H", "H", "H", "H"],
 "positions": [[0.758, 0.961, -2.671], [0.341, 1.409, -1.279], [0.045, 0.243, -0.358], [-1.041, -0.485, -0.922], [-0.289, 0.707, 1.038], [-0.258, -0.085, 2.115], [0.09, -1.545, 2.046], [-0.903, -2.31, 1.344], [1.655, 0.343, -2.625], [0.973, 1.817, -3.309], [-0.031, 0.375, -3.134], [1.125, 2.016, -0.822], [-0.557, 2.029, -1.333], [0.93, -0.405, -0.317], [-1.187, -1.246, -0.345], [-0.614, 1.736, 1.147], [-0.549, 0.317, 3.078], [0.234, -1.956, 3.046], [1.008, -1.704, 1.484], [-1.731, -2.219, 1.82]]}

Double bond: C5=C6

Angles: C1–C2–C3 113°, C2–C3–O4 108°, C2–C3–C5 112°, O4–C3–C5 111°, C3–C5–C6 124°, C5–C6–C7 123°, C6–C7–O8 112°

C3 [C@H]: H14, O4, C5 anticlockwise seen from C2
C5=C6 Z: C3 and C7 on the same side